# Computed reaction enthalpies from bond strengths (gas phase, 298.15 K, bond dissociation enthalpies in kcal/mol, from a machine-learned potential, ±0.5 kcal/mol)

C=CC1CCC([N+](=O)[O-])C1 + hydrogen bromide (Br) -> O=[N+]([O-])C1CCC(Br)C1 + ethylene (C=C)
Broken: C-C in C=CC1CCC([N+](=O)[O-])C1 98.4, Br-H in hydrogen bromide (Br) 87.2
Formed: C-Br in O=[N+]([O-])C1CCC(Br)C1 69.4, C-H in ethylene (C=C) 110.5
ΔH = 185.6 - 179.9 = 5.7 kcal/mol

COc1ccc(CN=C=O)cc1 + methane (C) -> COc1ccc(C(C)N=C=O)cc1 + hydrogen ([H][H])
Broken: C-H in COc1ccc(CN=C=O)cc1 81.7, C-H in methane (C) 104.7
Formed: C-C in COc1ccc(C(C)N=C=O)cc1 72.7, H-H in hydrogen ([H][H]) 104.1
ΔH = 186.4 - 176.8 = 9.6 kcal/mol